## Calculated interaction energies (isolated molecules, molecules kept rigid in the shapes that they have in contact, zero with the same shapes far apart, ±0.4 kJ/mol)

### COC/C=C/N and phenol, Oc1ccccc1, O···H

distance (Å): energy (kJ/mol)
- 1.41: -19.9
- 1.61: -42.4
- 1.81: -47.3
- 2.01: -44.8
- 2.21: -39.6
- 2.51: -31.1
- 2.81: -23.8
- 3.31: -15.1
- 3.81: -9.8
- 4.81: -4.4
- 5.81: -2.2
- 7.81: -0.8

### [C-]#[N+]C[N+](=O)[O-] and ethylene, C=C, N···C

- 2.83: -7.8
- 3.03: -15.4
- 3.23: -17.2
- 3.43: -16.2
- 3.63: -14.2
- 3.93: -11.0
- 4.23: -8.2
- 4.73: -5.0
- 5.23: -3.1
- 6.23: -1.4
- 7.23: -0.7
- 9.23: -0.2

### aniline, Nc1ccccc1 and dimethyl disulfide, CSSC, H···S

- 2.27: -11.9
- 2.47: -19.3
- 2.67: -21.1
- 2.87: -20.1
- 3.07: -18.0
- 3.37: -14.3
- 3.67: -11.0
- 4.17: -6.8
- 4.67: -4.3
- 5.67: -1.8
- 6.67: -0.9
- 8.67: -0.3

### C=NCSC and bromomethane, CBr, C···Br

- 3.16: -8.9
- 3.36: -15.1
- 3.56: -16.6
- 3.76: -15.8
- 3.96: -14.1
- 4.26: -11.1
- 4.56: -8.5
- 5.06: -5.4
- 5.56: -3.5
- 6.56: -1.5
- 7.56: -0.8
- 9.56: -0.3

### [C-]#[N+]CC=O and uracil, O=c1cc[nH]c(=O)[nH]1, O···H

- 1.61: -31.4
- 1.81: -47.7
- 2.01: -51.4
- 2.21: -49.3
- 2.41: -44.8
- 2.71: -37.0
- 3.01: -30.0
- 3.51: -21.1
- 4.01: -15.0
- 5.01: -8.0
- 6.01: -4.6
- 8.01: -1.9

### [O-][N+]#C[SiH3] and acetic acid, CC(=O)O, Si···O

- 2.64: -12.7
- 2.84: -21.4
- 3.04: -23.5
- 3.24: -22.3
- 3.44: -19.8
- 3.74: -15.7
- 4.04: -12.1
- 4.54: -7.9
- 5.04: -5.3
- 6.04: -2.6
- 7.04: -1.5
- 9.04: -0.6